Calculated conformers (gas phase, atoms numbered as in the SMILES, hydrogens last, ±0.4 kJ/mol)

C#C/C=C/OCC(=C)CC=C:

{"conformer": "1", "shape": "C3-C4-O5-C6 1°; C4-O5-C6-C7 177°; O5-C6-C7-C8 126°; C6-C7-C9-C10 -63°; C7-C9-C10-C11 113°", "delta_e_kj_per_mol": 0.00}
{"conformer": "2", "shape": "C3-C4-O5-C6 0°; C4-O5-C6-C7 -177°; O5-C6-C7-C8 -125°; C6-C7-C9-C10 166°; C7-C9-C10-C11 118°", "delta_e_kj_per_mol": 2.46}
{"conformer": "3", "shape": "C3-C4-O5-C6 3°; C4-O5-C6-C7 -81°; O5-C6-C7-C8 -10°; C6-C7-C9-C10 -75°; C7-C9-C10-C11 113°", "delta_e_kj_per_mol": 2.69}
{"conformer": "4", "shape": "C3-C4-O5-C6 0°; C4-O5-C6-C7 -178°; O5-C6-C7-C8 -121°; C6-C7-C9-C10 74°; C7-C9-C10-C11 16°", "delta_e_kj_per_mol": 3.26}
{"conformer": "5", "shape": "C3-C4-O5-C6 0°; C4-O5-C6-C7 180°; O5-C6-C7-C8 2°; C6-C7-C9-C10 -169°; C7-C9-C10-C11 -118°", "delta_e_kj_per_mol": 4.34}

C#C/C=C\OCC(=C)CC=C:

{"conformer": "1", "shape": "C3-C4-O5-C6 -163°; C4-O5-C6-C7 67°; O5-C6-C7-C8 -131°; C6-C7-C9-C10 62°; C7-C9-C10-C11 -109°", "delta_e_kj_per_mol": 0.00}
{"conformer": "2", "shape": "C3-C4-O5-C6 -162°; C4-O5-C6-C7 173°; O5-C6-C7-C8 132°; C6-C7-C9-C10 -58°; C7-C9-C10-C11 109°", "delta_e_kj_per_mol": 2.63}
{"conformer": "3", "shape": "C3-C4-O5-C6 -179°; C4-O5-C6-C7 -156°; O5-C6-C7-C8 -130°; C6-C7-C9-C10 58°; C7-C9-C10-C11 -109°", "delta_e_kj_per_mol": 3.09}
{"conformer": "4", "shape": "C3-C4-O5-C6 -2°; C4-O5-C6-C7 -175°; O5-C6-C7-C8 -125°; C6-C7-C9-C10 63°; C7-C9-C10-C11 -114°", "delta_e_kj_per_mol": 4.51}
{"conformer": "5", "shape": "C3-C4-O5-C6 0°; C4-O5-C6-C7 -81°; O5-C6-C7-C8 -8°; C6-C7-C9-C10 63°; C7-C9-C10-C11 -117°", "delta_e_kj_per_mol": 5.27}